## Conformers (computed, gas phase, atoms numbered as in the SMILES, hydrogens last, ±0.1 kcal/mol)

### C=C[C@@H](S/C=C/[SiH3])C1CCC1

conformer: shape | ΔE (kcal/mol)
- 1: C1-C2-C3-S4 118°; C2-C3-S4-C5 -63°; C3-S4-C5-C6 -169°; C2-C3-C8-C9 67° | 0.00
- 2: C1-C2-C3-S4 118°; C2-C3-S4-C5 -64°; C3-S4-C5-C6 174°; C2-C3-C8-C9 170° | 0.12
- 3: C1-C2-C3-S4 118°; C2-C3-S4-C5 -65°; C3-S4-C5-C6 179°; C2-C3-C8-C9 -55° | 1.14
- 4: C1-C2-C3-S4 116°; C2-C3-S4-C5 -67°; C3-S4-C5-C6 176°; C2-C3-C8-C9 -177° | 1.47
- 5: C1-C2-C3-S4 118°; C2-C3-S4-C5 67°; C3-S4-C5-C6 175°; C2-C3-C8-C9 68° | 1.74

### C=C[C@@H](S/C=C\[SiH3])C1CCC1

- 1: C1-C2-C3-S4 116°; C2-C3-S4-C5 -63°; C3-S4-C5-C6 -154°; C2-C3-C8-C9 172° | 0.00
- 2: C1-C2-C3-S4 119°; C2-C3-S4-C5 -64°; C3-S4-C5-C6 -159°; C2-C3-C8-C9 171° | 0.02
- 3: C1-C2-C3-S4 119°; C2-C3-S4-C5 -63°; C3-S4-C5-C6 160°; C2-C3-C8-C9 172° | 0.32
- 4: C1-C2-C3-S4 119°; C2-C3-S4-C5 -62°; C3-S4-C5-C6 -179°; C2-C3-C8-C9 -54° | 1.29
- 5: C1-C2-C3-S4 117°; C2-C3-S4-C5 -67°; C3-S4-C5-C6 -180°; C2-C3-C8-C9 -177° | 1.57

### C=C[C@@H](S/C=C/[SiH3])[C@H]1CO1

- 1: C1-C2-C3-S4 -123°; C2-C3-S4-C5 -164°; C3-S4-C5-C6 177°; C2-C3-C8-C9 89° | 0.00
- 2: C1-C2-C3-S4 118°; C2-C3-S4-C5 -61°; C3-S4-C5-C6 175°; C2-C3-C8-C9 93° | 0.38
- 3: C1-C2-C3-S4 0°; C2-C3-S4-C5 -74°; C3-S4-C5-C6 176°; C2-C3-C8-C9 -36° | 0.53
- 4: C1-C2-C3-S4 113°; C2-C3-S4-C5 55°; C3-S4-C5-C6 -160°; C2-C3-C8-C9 -147° | 0.86
- 5: C1-C2-C3-S4 116°; C2-C3-S4-C5 -73°; C3-S4-C5-C6 -173°; C2-C3-C8-C9 -158° | 0.91

### C=C[C@@H](S/C=C\[SiH3])[C@@H]1CO1

- 1: C1-C2-C3-S4 -126°; C2-C3-S4-C5 59°; C3-S4-C5-C6 153°; C2-C3-C8-C9 143° | 0.00
- 2: C1-C2-C3-S4 115°; C2-C3-S4-C5 64°; C3-S4-C5-C6 -153°; C2-C3-C8-C9 30° | 0.51
- 3: C1-C2-C3-S4 116°; C2-C3-S4-C5 65°; C3-S4-C5-C6 -157°; C2-C3-C8-C9 31° | 0.53
- 4: C1-C2-C3-S4 120°; C2-C3-S4-C5 -60°; C3-S4-C5-C6 -178°; C2-C3-C8-C9 149° | 0.69
- 5: C1-C2-C3-S4 115°; C2-C3-S4-C5 -68°; C3-S4-C5-C6 -176°; C2-C3-C8-C9 27° | 0.82